**Geometry and vibrations of CC(C)(C)[C@@H](c1ccccc1)[N+](=O)[O-], C11H15NO2 (computed, gas phase, Å, at the energy minimum)**

Vibrational wavenumbers, cm⁻¹: 42, 60, 69, 96, 173, 192, 236, 262, 271, 280, 306, 312, 327, 356, 403, 413, 415, 481, 520, 624, 629, 711, 717, 749, 796, 817, 864, 870, 932, 937, 954, 958, 969, 978, 995, 1012, 1020, 1052, 1060, 1062, 1108, 1176, 1207, 1213, 1233, 1259, 1277, 1312, 1339, 1351, 1384, 1399, 1405, 1408, 1435, 1486, 1489, 1493, 1497, 1510, 1518, 1530, 1533, 1608, 1632, 1652, 3029, 3033, 3042, 3105, 3108, 3112, 3113, 3115, 3119, 3140, 3175, 3187, 3197, 3208, 3226
Zero-point energy: 642 kJ/mol
Entropy at 298.15 K (vibrations below 60 cm^-1 counted as 60): 478.5 J/(mol K)
Rotational constants (GHz): 1.080, 0.530, 0.469

29
C11H15NO2
C -1.887 -0.752 0.814
C -0.606 -0.149 1.392
C -0.752 1.370 1.434
C -0.395 -0.687 2.808
C 0.554 -0.651 0.494
C 0.578 -0.146 -0.927
C 0.161 -1.022 -1.930
C 0.125 -0.618 -3.260
C 0.521 0.669 -3.603
C 0.949 1.544 -2.611
C 0.974 1.145 -1.279
N 1.885 -0.410 1.166
O 2.236 0.743 1.369
O 2.526 -1.399 1.487
H -2.070 -0.399 -0.201
H -2.736 -0.461 1.432
H -1.841 -1.842 0.797
H -1.592 1.619 2.084
H -0.964 1.775 0.446
H 0.140 1.852 1.827
H -0.261 -1.770 2.803
H -1.266 -0.455 3.419
H 0.476 -0.237 3.283
H 0.497 -1.736 0.473
H -0.136 -2.029 -1.668
H -0.202 -1.310 -4.023
H 0.505 0.985 -4.636
H 1.266 2.544 -2.872
H 1.318 1.828 -0.519